## Computed acidities (isolated molecules, 298.15 K, ±0.6 kcal/mol)

### CS(=O)(=O)C1CCC(O)CC1C(N)=O

ion formed: atom | deprotonation enthalpy (kcal/mol)
CS(=O)(=O)C1CCC(O)CC1C([NH-])=O: N | 345.9
CS(=O)(=O)C1CCC(O)C[C-]1C(N)=O: C | 349.1
CS(=O)(=O)[C-]1CCC(O)CC1C(N)=O: C | 353.2
[CH2-]S(=O)(=O)C1CCC(O)CC1C(N)=O: C | 357.4

### CSC1CC(C(C)(C)C)CCC1C(C)=O

CSC1CC(C(C)(C)C)CC[C-]1C(C)=O: C | 358.2
[CH2-]C(=O)C1CCC(C(C)(C)C)CC1SC: C | 360.3

### CSC1CC(C(C)(C)C)CCC1S

CSC1CC(C(C)(C)C)CCC1[S-]: S | 346.5

### CSC1CC(CO)CCC1NC(C)=O

CSC1CC(CO)CCC1[N-]C(C)=O: N | 353.7
CSC1CC(C[O-])CCC1NC(C)=O: O | 356.2
[CH2-]C(=O)NC1CCC(CO)CC1SC: C | 374.1

### CSC1CCC(C#N)CC1O

CSC1CCC(C#N)CC1[O-]: O | 356.9
CSC1CC[C-](C#N)CC1O: C | 369.0